## Computed bond lengths and angles (isolated molecules, atoms numbered as in the SMILES, hydrogens last)

### CCCNCCl

bond	length (Å)
C1-C2	1.521
C2-C3	1.516
C3-N4	1.456
N4-C5	1.401
C5-Cl6	1.855
C1-H7	1.090
C1-H8	1.090
C1-H9	1.088
C2-H10	1.090
C2-H11	1.093
C3-H12	1.093
C3-H13	1.096
N4-H14	1.011
C5-H15	1.084
C5-H16	1.083

angle	value (degrees)
C1-C2-C3	111.7
C2-C3-N4	110.9
C3-N4-C5	115.9
N4-C5-Cl6	114.8

### C#CO[C@H]1CSC[C@H]1[P@](C)CC(C)(C)C

bond	length (Å)
C1#C2	1.203
C2-O3	1.301
O3-C4	1.456
C4-C5	1.518
C5-S6	1.825
S6-C7	1.824
C7-C8	1.525
C8-P9	1.864
P9-C10	1.837
P9-C11	1.856
C11-C12	1.538
C12-C13	1.527
C12-C14	1.527
C12-C15	1.528
C8-C4	1.517
C1-H16	1.060
C4-H17	1.090
C5-H18	1.088
C5-H19	1.088
C7-H20	1.087
C7-H21	1.087
C8-H22	1.094
C10-H23	1.090
C10-H24	1.088
C10-H25	1.090
C11-H26	1.094
C11-H27	1.095
C13-H28	1.092
C13-H29	1.091
C13-H30	1.092
C14-H31	1.091
C14-H32	1.090
C14-H33	1.091
C15-H34	1.091
C15-H35	1.091
C15-H36	1.091

angle	value (degrees)
C1-C2-O3	179.4
C2-O3-C4	114.2
O3-C4-C5	110.5
O3-C4-C8	106.1
C5-C4-C8	107.8
C4-C5-S6	106.9
C5-S6-C7	93.8
S6-C7-C8	105.7
C7-C8-P9	118.9
C7-C8-C4	105.4
P9-C8-C4	113.2
C8-P9-C10	102.5
C8-P9-C11	99.9
C10-P9-C11	98.4